Electron affinities of radicals (computed, isolated molecules, 298.15 K, ±0.02 eV)

radical: anion, electron affinity (eV)
- NC(=O)[C](CO)CO: NC(=O)[C-](CO)CO, 2.089
- [NH]C(=O)C(CO)CO: [NH-]C(=O)C(CO)CO, 3.394